Calculated heats of reaction (isolated molecules, 298.15 K, from a machine-learned potential, ±3 kJ/mol)

| reaction | type | reaction enthalpy (kJ/mol) | ΔG (kJ/mol) |
| --- | --- | --- | --- |
| C#CC=C(CC=C)C1CC1 + Br = C#CCC(Br)(CC=C)C1CC1 | addition of hydrogen bromide to the C=C bond | -55.3 | -6.3 |
| C#CC=C(CC=C)C1CC1 + C = C#CC=CCC=C + CC1CC1 | exchange of groups with methane | 29.1 | 20.4 |
| C#CC=C(CC=C)C1CC1 + O = C#CCC(O)(CC=C)C1CC1 | addition of water to the C=C bond | -42.7 | 8.9 |
| C#CC=C(CC=C)C1CC1 + BrBr = C#CC(Br)C(Br)(CC=C)C1CC1 | addition of bromine to the C=C bond | -88.6 | -36.2 |
| C=Cc1csc(C#N)n1 + O[N+](=O)[O-] = C=Cc1nc(C#N)sc1[N+](=O)[O-] + O | nitration of the aromatic ring with nitric acid | -88.5 | -83.1 |
| C=Cc1csc(C#N)n1 + Cl = CC(Cl)c1csc(C#N)n1 | addition of hydrogen chloride to the C=C bond | -57.2 | -12.3 |
| C=Cc1csc(C#N)n1 + O = C=Cc1csc(C(N)=O)n1 | addition of water to the C≡N bond | -107.2 | -60.5 |
| C=Cc1csc(C#N)n1 + O = CC(O)c1csc(C#N)n1 | addition of water to the C=C bond | -41.4 | 4.5 |
| C#CC(C)CC=O + C = C#C + CC(C)CC=O | exchange of groups with methane | 26.7 | 27.2 |
| C#CC(C)CC=O + [H][H] = C#CC(C)CCO | hydrogenation of the C=O bond | -72.8 | -37.4 |
| C#CC(C)CC=O + ClCl = C#CC(CCl)CC=O + Cl | chlorination of a saturated carbon | -116.5 | -114.1 |
| C#CC(C)CC=O + O = C#CC(C)CC(O)O | hydration of the carbonyl group | -33.5 | 16.1 |
| CSC(C(N)=O)c1ccccc1 + O = CSC(C(=O)O)c1ccccc1 + N | hydrolysis of the C(=O)-N bond | 10.5 | 11.9 |
| CSC(C(N)=O)c1ccccc1 + ClCl = CSC(C(N)=O)c1ccccc1Cl + Cl | chlorination of the aromatic ring | -121.8 | -118.2 |
| CSC(C(N)=O)c1ccccc1 + C = CSC(C)c1ccccc1 + NC=O | exchange of groups with methane | 28.8 | 18.3 |
| CSC(C(N)=O)c1ccccc1 + ClCl = CSC(Cl)(C(N)=O)c1ccccc1 + Cl | chlorination of a saturated carbon | -107.3 | -102.5 |
| N#CCCCCCS + ClCl = N#CCC(Cl)CCCS + Cl | chlorination of a saturated carbon | -124.6 | -119.7 |
| N#CCCCCCS + O = NC(=O)CCCCCS | addition of water to the C≡N bond | -70.3 | -21.4 |
| N#CCCCCCS + C = CCCCCC#N + CS | exchange of groups with methane | 14.3 | 4.8 |
| N#CCCCCCS + C = C#N + CCCCCCS | exchange of groups with methane | 43.1 | 39.5 |
| NCc1cc(N)oc1C(F)(F)F + ClCl = Nc1cc(C(N)Cl)c(C(F)(F)F)o1 + Cl | chlorination of a saturated carbon | -138.0 | -134.3 |
| NCc1cc(N)oc1C(F)(F)F + ClCl = NCc1c(C(F)(F)F)oc(N)c1Cl + Cl | chlorination of the aromatic ring | -115.1 | -113.0 |
| NCc1cc(N)oc1C(F)(F)F + C = Cc1oc(N)cc1CN + FC(F)F | exchange of groups with methane | 8.5 | -0.7 |